Conformers (calculated, gas phase, atoms numbered as in the SMILES, hydrogens last, machine-learned potential, ±0.4 kJ/mol):

COC[Si](C)(C)c1c(C=O)c(Cl)cc2cnncc12

conformer	shape	ΔE (kJ/mol)
1	C1-O2-C3-Si4 179°; O2-C3-Si4-C5 -156°; C3-Si4-C7-C8 -19°; C7-C8-C9-O10 -40°	0.00
2	C1-O2-C3-Si4 176°; O2-C3-Si4-C5 25°; C3-Si4-C7-C8 -147°; C7-C8-C9-O10 -26°	4.82
3	C1-O2-C3-Si4 178°; O2-C3-Si4-C5 55°; C3-Si4-C7-C8 -100°; C7-C8-C9-O10 30°	6.71
4	C1-O2-C3-Si4 -179°; O2-C3-Si4-C5 -160°; C3-Si4-C7-C8 144°; C7-C8-C9-O10 26°	7.05
5	C1-O2-C3-Si4 -174°; O2-C3-Si4-C5 90°; C3-Si4-C7-C8 -25°; C7-C8-C9-O10 -30°	9.73

COC[Si](C)(C)c1cc2c(c3cc(Cl)ccc13)CCCC2

conformer	shape	ΔE (kJ/mol)
1	C1-O2-C3-Si4 178°; O2-C3-Si4-C5 34°; C3-Si4-C7-C8 -123°	0.00
2	C1-O2-C3-Si4 176°; O2-C3-Si4-C5 -64°; C3-Si4-C7-C8 117°	0.99
3	C1-O2-C3-Si4 -178°; O2-C3-Si4-C5 -56°; C3-Si4-C7-C8 -117°	1.04
4	C1-O2-C3-Si4 178°; O2-C3-Si4-C5 -173°; C3-Si4-C7-C8 -6°	1.86
5	C1-O2-C3-Si4 179°; O2-C3-Si4-C5 59°; C3-Si4-C7-C8 -1°	2.67

COC[Si](C)(C)c1cccc(C(F)(F)F)c1Cc1ccccc1

conformer	shape	ΔE (kJ/mol)
1	C1-O2-C3-Si4 -179°; O2-C3-Si4-C5 174°; C3-Si4-C7-C8 125°; C10-C11-C12-F13 -126°; C11-C16-C17-C18 -86°	0.00
2	C1-O2-C3-Si4 176°; O2-C3-Si4-C5 53°; C3-Si4-C7-C8 -97°; C10-C11-C12-F13 -116°; C11-C16-C17-C18 106°	0.59
3	C1-O2-C3-Si4 173°; O2-C3-Si4-C5 45°; C3-Si4-C7-C8 -143°; C10-C11-C12-F13 -4°; C11-C16-C17-C18 -104°	3.97
4	C1-O2-C3-Si4 179°; O2-C3-Si4-C5 57°; C3-Si4-C7-C8 6°; C10-C11-C12-F13 114°; C11-C16-C17-C18 -90°	5.17
5	C1-O2-C3-Si4 -180°; O2-C3-Si4-C5 -56°; C3-Si4-C7-C8 -109°; C10-C11-C12-F13 -126°; C11-C16-C17-C18 -89°	5.32

COC[Si](C)(C)c1cccc2c1S[C@H](Cl)C[C@H](/C=N/O)C2

conformer	shape	ΔE (kJ/mol)
1	C1-O2-C3-Si4 177°; O2-C3-Si4-C5 -55°; C3-Si4-C7-C8 -5°; C16-C17-C18-N19 116°; C18-N19-O20-H41 179°	0.00
2	C1-O2-C3-Si4 -176°; O2-C3-Si4-C5 55°; C3-Si4-C7-C8 6°; C16-C17-C18-N19 117°; C18-N19-O20-H41 -180°	2.73
3	C1-O2-C3-Si4 178°; O2-C3-Si4-C5 54°; C3-Si4-C7-C8 -118°; C16-C17-C18-N19 115°; C18-N19-O20-H41 180°	2.84
4	C1-O2-C3-Si4 176°; O2-C3-Si4-C5 -55°; C3-Si4-C7-C8 -2°; C16-C17-C18-N19 114°; C18-N19-O20-H41 179°	2.91
5	C1-O2-C3-Si4 89°; O2-C3-Si4-C5 53°; C3-Si4-C7-C8 116°; C16-C17-C18-N19 115°; C18-N19-O20-H41 179°	5.34

COC[Si](C)(C)c1cccc2c1S[C@H](Cl)C[C@H](/C=N\O)C2

conformer	shape	ΔE (kJ/mol)
1	C1-O2-C3-Si4 177°; O2-C3-Si4-C5 -175°; C3-Si4-C7-C8 -6°; C16-C17-C18-N19 158°; C18-N19-O20-H41 -177°	0.00
2	C1-O2-C3-Si4 -70°; O2-C3-Si4-C5 -147°; C3-Si4-C7-C8 119°; C16-C17-C18-N19 159°; C18-N19-O20-H41 -178°	0.72
3	C1-O2-C3-Si4 -177°; O2-C3-Si4-C5 -94°; C3-Si4-C7-C8 -129°; C16-C17-C18-N19 82°; C18-N19-O20-H41 178°	2.26
4	C1-O2-C3-Si4 177°; O2-C3-Si4-C5 45°; C3-Si4-C7-C8 -121°; C16-C17-C18-N19 83°; C18-N19-O20-H41 179°	4.52
5	C1-O2-C3-Si4 177°; O2-C3-Si4-C5 -174°; C3-Si4-C7-C8 -4°; C16-C17-C18-N19 -71°; C18-N19-O20-H41 180°	8.05

COC[Si](C)(C)c1cccc2c1S[C@H](Cl)C[C@@H](/C=N/O)C2

conformer	shape	ΔE (kJ/mol)
1	C1-O2-C3-Si4 175°; O2-C3-Si4-C5 -75°; C3-Si4-C7-C8 -118°; C16-C17-C18-N19 118°; C18-N19-O20-H41 -180°	0.00
2	C1-O2-C3-Si4 180°; O2-C3-Si4-C5 62°; C3-Si4-C7-C8 -2°; C16-C17-C18-N19 -115°; C18-N19-O20-H41 -180°	2.54
3	C1-O2-C3-Si4 -176°; O2-C3-Si4-C5 176°; C3-Si4-C7-C8 4°; C16-C17-C18-N19 -113°; C18-N19-O20-H41 -180°	2.67
4	C1-O2-C3-Si4 176°; O2-C3-Si4-C5 46°; C3-Si4-C7-C8 -123°; C16-C17-C18-N19 -114°; C18-N19-O20-H41 180°	3.69
5	C1-O2-C3-Si4 179°; O2-C3-Si4-C5 61°; C3-Si4-C7-C8 0°; C16-C17-C18-N19 -113°; C18-N19-O20-H41 180°	6.00